Vibrations of C#CC/C=N/CC=O, C6H7NO (calculated, gas phase, harmonic):

Frequencies (harmonic, cm-1): 35, 60, 79, 130, 225, 287, 324, 382, 414, 553, 586, 649, 664, 748, 852, 960, 999, 1055, 1079, 1088, 1137, 1235, 1239, 1314, 1324, 1394, 1414, 1466, 1468, 1729, 1786, 2181, 2959, 3013, 3034, 3044, 3068, 3116, 3465
Zero-point energy: 72.3 kcal/mol
Entropy at 298.15 K (vibrations below 60 cm^-1 counted as 60): 392.7 J/(mol K)
Rotational constants (GHz): 10.722, 0.670, 0.654